Calculated positions (Å), a relaxed molecule. Atoms in the order of the SMILES, hydrogens last

**C=C[C@H](O/C=C\C#CC)c1ccco1**

Bonds of each atom but hydrogen, with their lengths:
C1: C2 1.329, H15 1.080, H16 1.082
C2: C1 1.329, C3 1.497, H17 1.084
C3: C2 1.497, O4 1.429, C10 1.495, H18 1.091
O4: C3 1.429, C5 1.351
C5: O4 1.351, C6 1.344, H19 1.080
C6: C5 1.344, C7 1.423, H20 1.082
C7: C6 1.423, C8 1.210
C8: C7 1.210, C9 1.457
C9: C8 1.457, H21 1.088, H22 1.089, H23 1.089
C10: C3 1.495, C11 1.354, O14 1.358
C11: C10 1.354, C12 1.433, H24 1.075
C12: C11 1.433, C13 1.354, H25 1.074
C13: C12 1.354, O14 1.362, H26 1.074
O14: C10 1.358, C13 1.362

Double bonds: C1=C2, C5=C6
Triple bond: C7#C8
Aromatic bonds: C10:C11, C10:O14, C11:C12, C12:C13, C13:O14

atom x y z
C1 1.630 1.171 -2.827
C2 1.734 1.366 -1.516
C3 0.627 1.057 -0.557
O4 0.438 2.232 0.234
C5 -0.721 2.403 0.906
C6 -1.807 1.622 1.034
C7 -2.058 0.323 0.510
C8 -2.319 -0.787 0.106
C9 -2.572 -2.130 -0.399
C10 0.977 -0.088 0.338
C11 1.375 -0.165 1.630
C12 1.560 -1.560 1.903
C13 1.265 -2.210 0.752
O14 0.907 -1.325 -0.219
H15 2.456 1.372 -3.493
H16 0.715 0.796 -3.266
H17 2.650 1.736 -1.071
H18 -0.285 0.821 -1.107
H19 -0.709 3.362 1.403
H20 -2.592 2.055 1.639
H21 -3.143 -2.713 0.321
H22 -3.134 -2.098 -1.331
H23 -1.630 -2.642 -0.588
H24 1.500 0.663 2.304
H25 1.869 -2.013 2.827
H26 1.264 -3.246 0.467